**Reaction energies, calculated (isolated molecules, 298.15 K, machine-learned potential, ±3 kJ/mol)**

reaction,type,reaction enthalpy (kJ/mol)
CC(=O)c1[nH]cnc1F + [H][H] = CC(O)c1[nH]cnc1F,hydrogenation of the C=O bond,-34
CC(=O)c1[nH]ncc1NNC(C(O)F)[N+](=O)[O-] + ClCl = CC(=O)c1[nH]nc(Cl)c1NNC(C(O)F)[N+](=O)[O-] + Cl,chlorination of the aromatic ring,-107